Calculated positions (Å), displacements from the relaxed shape (Å), forces (kJ/mol/Å, ±0.9) and work on the way back, half of force times distance (kJ/mol), distorted molecules. Atoms in the order of the SMILES, hydrogens last

## C[S@@](=O)[C@H]1C=CCC[C@H]1F

atom x y z dx dy dz Fx Fy Fz work
C1 1.725 -0.272 1.944 0.007 0.014 -0.068 -16.3 89.4 361.2 11.7
S2 1.139 1.439 1.601 -0.037 0.070 0.020 103.1 -216.2 -97.2 10.4
O3 2.367 2.044 1.036 -0.015 -0.029 -0.041 -7.5 80.6 9.9 1.3
C4 0.158 0.975 0.091 -0.029 -0.027 0.015 119.1 313.9 -137.4 7.0
C5 0.907 0.105 -0.886 0.000 -0.004 -0.006 -164.2 -154.5 -62.1 -0.5
C6 0.327 -0.922 -1.591 0.033 -0.053 -0.042 -345.3 378.0 420.1 24.5
C7 -1.207 -1.195 -1.449 -0.031 -0.051 -0.013 182.3 185.2 38.3 7.8
C8 -1.910 0.022 -0.845 0.016 -0.023 -0.003 -274.1 11.0 52.1 2.4
C9 -1.241 0.649 0.352 -0.015 0.097 -0.048 255.7 -635.7 -188.2 28.2
F10 -1.156 -0.433 1.258 0.036 0.064 -0.069 -40.8 -47.1 103.0 5.8
H11 2.300 -0.728 1.170 0.005 -0.032 -0.017 18.7 8.9 -65.7 -0.5
H12 2.376 -0.136 2.911 0.024 0.026 0.024 -94.2 -24.8 -183.0 3.6
H13 0.854 -0.854 2.261 -0.002 0.051 0.018 24.4 -8.1 -30.4 0.5
H14 0.109 2.065 -0.292 -0.017 0.050 0.044 31.3 -134.7 -0.5 3.6
H15 1.942 0.272 -1.040 -0.022 -0.028 -0.026 79.4 41.0 9.6 1.6
H16 0.864 -1.472 -2.202 -0.010 0.025 0.013 245.5 -251.3 -280.8 6.2
H17 -1.417 -2.013 -0.821 -0.081 0.015 -0.007 7.8 -118.3 72.1 1.5
H18 -1.629 -1.401 -2.399 -0.045 -0.018 0.019 -35.9 -16.4 -90.9 -0.1
H19 -1.952 0.850 -1.536 0.007 -0.013 0.030 -42.2 4.8 -74.3 1.3
H20 -3.032 -0.294 -0.514 -0.079 -0.072 0.082 245.6 87.2 -84.8 16.3
H21 -1.720 1.339 0.833 0.060 -0.020 -0.046 -292.6 407.3 228.9 18.1

Sum of the work: 150.9 kJ/mol. Energy above the relaxed shape: 148.6 kJ/mol

## CCc1ccc(-c2ccc(Cl)cc2)cc1

atom x y z dx dy dz Fx Fy Fz work
C1 -2.578 2.549 2.793 -0.007 0.018 -0.010 26.0 -181.2 109.7 2.3
C2 -1.322 1.641 3.198 0.047 -0.039 -0.014 -220.3 182.5 116.2 9.5
C3 -0.769 0.972 2.039 -0.014 -0.006 0.005 60.0 -91.1 -78.8 0.3
C4 0.314 1.521 1.390 -0.028 0.005 0.025 135.6 -25.0 -175.9 4.2
C5 0.885 0.909 0.240 0.006 0.017 -0.006 -223.3 -133.8 114.2 2.1
C6 0.300 -0.306 -0.267 -0.030 -0.011 -0.025 193.7 209.6 46.8 4.6
C7 0.886 -0.937 -1.443 -0.011 0.028 -0.012 90.6 -100.5 -77.8 1.4
C8 2.312 -1.004 -1.665 0.035 0.005 -0.024 -271.8 41.5 77.0 5.6
C9 2.802 -1.625 -2.760 -0.013 0.014 -0.005 146.3 -24.0 -63.6 1.0
C10 1.984 -2.203 -3.696 0.022 0.032 -0.022 -164.6 -70.8 -28.6 2.6
Cl11 2.637 -3.027 -5.063 0.013 -0.003 0.004 21.2 4.2 -13.2 -0.1
C12 0.601 -2.235 -3.513 0.014 -0.029 -0.020 -52.0 78.2 89.9 2.4
C13 0.047 -1.595 -2.352 -0.017 -0.022 0.022 200.7 -12.4 -128.0 3.0
C14 -0.752 -0.846 0.419 0.018 -0.009 -0.010 -81.3 -45.0 13.3 0.6
C15 -1.271 -0.231 1.534 0.030 -0.021 -0.013 -192.0 -12.0 142.5 3.7
H16 -3.040 3.025 3.656 -0.035 -0.013 -0.009 28.3 9.9 12.1 0.6
H17 -2.267 3.276 2.098 0.010 -0.009 0.024 24.3 85.1 -85.0 1.3
H18 -3.365 1.921 2.366 -0.023 0.009 0.019 20.9 5.0 -20.9 0.4
H19 -0.633 2.318 3.705 -0.014 0.006 0.015 31.3 -13.9 -28.8 0.5
H20 -1.657 0.960 3.971 0.025 0.018 0.018 -8.5 -36.4 0.4 0.4
H21 0.753 2.447 1.730 -0.028 0.007 0.008 0.5 8.4 17.3 -0.1
H22 1.728 1.308 -0.240 0.008 -0.032 0.026 83.4 60.0 -51.0 1.3
H23 2.957 -0.593 -0.937 0.015 -0.028 -0.025 60.1 38.0 57.2 0.8
H24 3.867 -1.694 -2.915 -0.017 -0.013 -0.008 14.1 5.5 2.6 0.2
H25 -0.059 -2.682 -4.262 0.003 -0.016 -0.038 33.1 9.3 32.3 0.6
H26 -0.998 -1.508 -2.225 0.011 0.023 0.018 -91.5 -15.8 2.6 0.7
H27 -1.192 -1.768 0.085 0.002 0.004 -0.001 -5.2 -23.1 -7.5 0.0
H28 -2.186 -0.674 2.056 -0.042 -0.018 -0.003 140.4 47.6 -74.7 3.3

Sum of the work: 53.3 kJ/mol. Energy above the relaxed shape: 53.8 kJ/mol

## C/C(=C\c1ccc([N+](=O)[O-])cc1)CC(=O)O

atom x y z dx dy dz Fx Fy Fz work
C1 -0.929 1.437 -1.356 -0.025 -0.012 0.015 103.5 52.1 -79.1 2.2
C2 -1.380 1.017 -0.030 -0.003 0.009 -0.012 75.8 -156.3 140.0 1.7
C3 -0.835 0.010 0.724 0.024 0.013 0.031 -84.1 39.3 -20.0 1.1
C4 0.318 -0.841 0.349 0.020 -0.003 0.014 -62.4 48.2 8.3 0.6
C5 0.273 -2.202 0.579 0.018 0.009 -0.026 -49.6 -133.4 44.6 1.6
C6 1.328 -3.049 0.241 0.004 -0.012 -0.053 -74.9 30.5 54.0 1.8
C7 2.435 -2.468 -0.317 -0.016 0.002 -0.038 111.1 -105.9 -8.2 0.8
N8 3.604 -3.371 -0.614 0.014 -0.037 -0.006 -67.6 431.6 -51.1 8.3
O9 4.574 -2.841 -1.117 0.004 -0.030 0.001 73.5 31.4 -45.5 0.3
O10 3.509 -4.488 -0.316 0.020 0.037 0.038 -29.1 -437.1 101.7 6.4
C11 2.572 -1.129 -0.523 0.028 -0.017 0.013 -124.3 75.2 -6.1 2.4
C12 1.465 -0.320 -0.209 0.003 -0.020 0.015 127.8 100.2 -45.3 1.2
C13 -2.540 1.751 0.501 0.017 -0.007 -0.029 -50.4 -8.8 159.9 2.7
C14 -2.245 3.193 0.796 0.007 -0.015 -0.022 83.4 32.5 -5.8 -0.1
O15 -1.159 3.717 0.747 0.012 -0.014 -0.018 -15.7 -16.9 -3.7 -0.1
O16 -3.341 3.862 1.146 0.030 -0.014 -0.022 -61.8 74.1 19.8 1.7
H17 -0.280 0.708 -1.835 0.013 0.016 0.021 -15.1 -11.4 -6.9 0.3
H18 -1.778 1.650 -1.989 -0.015 -0.007 0.021 -28.2 -7.6 -27.6 0.1
H19 -0.352 2.373 -1.318 -0.024 0.002 -0.024 -18.2 -17.1 15.7 0.0
H20 -1.359 -0.274 1.670 -0.016 -0.007 0.042 53.4 32.2 -82.5 2.3
H21 -0.620 -2.629 1.049 0.013 0.006 -0.006 33.6 13.3 -17.3 -0.3
H22 1.331 -4.099 0.481 0.032 -0.001 -0.006 -13.4 -3.9 -13.6 0.2
H23 3.464 -0.752 -0.956 0.016 -0.042 0.008 49.4 33.6 -16.7 0.4
H24 1.537 0.766 -0.362 0.004 0.001 0.026 2.6 -57.1 7.7 -0.1
H25 -2.902 1.302 1.454 0.012 -0.014 -0.007 29.8 28.5 -47.4 -0.1
H26 -3.398 1.719 -0.137 -0.001 -0.018 0.032 -49.0 -0.7 -66.3 1.0
H27 -3.093 4.796 1.303 0.006 0.012 -0.049 -0.2 -66.1 -8.6 0.2

Sum of the work: 36.5 kJ/mol. Energy above the relaxed shape: 35.8 kJ/mol